Computed electron affinities of radicals (gas phase, 298.15 K, from a machine-learned potential, ±3 kJ/mol)

radical,anion,electron affinity (kJ/mol)
C=CC(Cc1ccccc1)OC(=O)[CH]C(C)(C)C,C=CC(Cc1ccccc1)OC(=O)[CH-]C(C)(C)C,189.1